## Bonds broken and formed (computed, isolated molecules, 298.15 K, bond dissociation enthalpies in kJ/mol, ±3 kJ/mol)

COCC1CCC(c2ccc(C#N)cc2)C1=O + chlorine (ClCl) → COCC1CCC(c2ccc(C#N)cc2Cl)C1=O + hydrogen chloride (Cl); broken C-H in COCC1CCC(c2ccc(C#N)cc2)C1=O 472.5, Cl-Cl in chlorine (ClCl) 242.0; formed C-Cl in COCC1CCC(c2ccc(C#N)cc2Cl)C1=O 402.4, H-Cl in hydrogen chloride (Cl) 431.1; ΔH 714.5 - 833.5 = -119.0 kJ/mol